# Calculated conformers of NN[C@@H]1SNC[C@@]1(NN)Oc1ncncc1N (gas phase, atoms numbered as in the SMILES, hydrogens last, ±0.1 kcal/mol)

{"conformer": "1", "shape": "H18-N1-N2-C3 -37°; N1-N2-C3-S4 -59°; C6-C7-N8-N9 72°; C7-N8-N9-H26 91°; C6-C7-O10-C11 -173°; hydrogen bond N2-H···N12 2.18 Å", "energy_above_the_lowest_kcal_per_mol": 0.00}
{"conformer": "2", "shape": "H18-N1-N2-C3 -88°; N1-N2-C3-S4 -168°; C6-C7-N8-N9 170°; C7-N8-N9-H26 157°; C6-C7-O10-C11 -72°; hydrogen bond N8-H···N12 2.29 Å", "energy_above_the_lowest_kcal_per_mol": 0.31}
{"conformer": "3", "shape": "H18-N1-N2-C3 -80°; N1-N2-C3-S4 -58°; C6-C7-N8-N9 69°; C7-N8-N9-H26 -88°; C6-C7-O10-C11 -179°", "energy_above_the_lowest_kcal_per_mol": 0.40}
{"conformer": "4", "shape": "H18-N1-N2-C3 -157°; N1-N2-C3-S4 -58°; C6-C7-N8-N9 -174°; C7-N8-N9-H26 83°; C6-C7-O10-C11 154°; hydrogen bond N9-H···N12 2.10 Å", "energy_above_the_lowest_kcal_per_mol": 1.82}
{"conformer": "5", "shape": "H18-N1-N2-C3 82°; N1-N2-C3-S4 -71°; C6-C7-N8-N9 64°; C7-N8-N9-H26 86°; C6-C7-O10-C11 62°", "energy_above_the_lowest_kcal_per_mol": 2.17}